## Calculated reaction enthalpies from bond strengths (isolated molecules, 298.15 K, bond dissociation enthalpies in kJ/mol, ±2 kJ/mol)

[N-]=[N+]=NC=CCC1CC1 + CCl -> C + [N-]=[N+]=NC=CCC1CC1Cl
Broken: H-C in [N-]=[N+]=NC=CCC1CC1 455, C-Cl in CCl 350
Formed: H-C in C 438, C-Cl in [N-]=[N+]=NC=CCC1CC1Cl 386
ΔH = 805 - 824 = -19 kJ/mol